Electron affinities of radicals, calculated (isolated molecules, 298.15 K, from a machine-learned potential, ±0.5 kcal/mol):

radical: anion, electron affinity (kcal/mol)
- O=C[C](O)C(O)CF: O=C[C-](O)C(O)CF, 46.4
- O=C[CH]C(O)C(O)c1ccco1: O=C[CH-]C(O)C(O)c1ccco1, 59.8
- O=C(O)[CH]CC(O)C(O)C(F)F: O=C(O)[CH-]CC(O)C(O)C(F)F, 60.5
- [O]C(c1ccco1)C(O)CC=O: O=CCC(O)C([O-])c1ccco1, 70.4
- [O]C(CC=O)C(O)c1ccco1: O=CCC([O-])C(O)c1ccco1, 71.2
- [O]C(C=O)C(O)CF: O=CC([O-])C(O)CF, 71.5
- [O]C(CF)C(O)C=O: O=CC(O)C([O-])CF, 75.5
- [O]C(=O)CCC(O)C(O)C(F)F: O=C([O-])CCC(O)C(O)C(F)F, 97.5